# Reaction energies, calculated (gas phase, 298.15 K, ±0.8 kcal/mol)

reaction: type | ΔH (kcal/mol)
- CC1CC(c2ccccc2)OC1=O + O[N+](=O)[O-] (nitric acid) ⇌ CC1CC(c2ccccc2[N+](=O)[O-])OC1=O + O (water): nitration of the aromatic ring with nitric acid | -28.4
- CC1CC(c2ccccc2)OC1=O + ClCl (chlorine) ⇌ CC1CC(c2ccc(Cl)cc2)OC1=O + Cl (hydrogen chloride): chlorination of the aromatic ring | -29.2
- CC1CC(c2ccccc2)OC1=O + O[N+](=O)[O-] (nitric acid) ⇌ CC1CC(c2ccc([N+](=O)[O-])cc2)OC1=O + O (water): nitration of the aromatic ring with nitric acid | -30.1
- CC1CC(c2ccccc2)OC1=O + ClCl (chlorine) ⇌ CC1(Cl)CC(c2ccccc2)OC1=O + Cl (hydrogen chloride): chlorination of a saturated carbon | -29.2
- CC1CC(c2ccccc2)OC1=O + ClCl (chlorine) ⇌ CC1CC(c2cccc(Cl)c2)OC1=O + Cl (hydrogen chloride): chlorination of the aromatic ring | -29.2
- CC1CC(c2ccccc2)OC1=O + ClCl (chlorine) ⇌ O=C1OC(c2ccccc2)CC1CCl + Cl (hydrogen chloride): chlorination of a saturated carbon | -27.7
- O=C(CO)C(O)C1CCC1 + ClCl (chlorine) ⇌ O=C(CO)C(O)(Cl)C1CCC1 + Cl (hydrogen chloride): chlorination of a saturated carbon | -32.4
- O=C(CO)C(O)C1CCC1 + [H][H] (hydrogen) ⇌ CCCCC(O)C(=O)CO: opening of the four-membered ring with hydrogen | -33.6
- O=C(CO)C(O)C1CCC1 + [H][H] (hydrogen) ⇌ CCC(C)C(O)C(=O)CO: opening of the four-membered ring with hydrogen | -33.7
- O=C(CO)C(O)C1CCC1 + C#N (hydrogen cyanide) ⇌ N#CC(O)(CO)C(O)C1CCC1: addition of hydrogen cyanide to the carbonyl group | -10.3
- O=C(CO)C(O)C1CCC1 ⇌ O=CC(=O)C(O)C1CCC1 + [H][H] (hydrogen): loss of hydrogen from the alcohol | 24.4
- O=C(CO)C(O)C1CCC1 + [H][H] (hydrogen) ⇌ OCC(O)C(O)C1CCC1: hydrogenation of the C=O bond | -14.4
- O=C(CO)C(O)C1CCC1 + CO (methanol) ⇌ COC(O)(CO)C(O)C1CCC1: addition of methanol to the carbonyl group | -7.5
- O=C(CO)C(O)C1CCC1 + C (methane) ⇌ CC(=O)C(O)C1CCC1 + CO (methanol): exchange of groups with methane | 5.3
- C=CCOC=Cc1ccco1 + Cl (hydrogen chloride) ⇌ C=CCOC(Cl)Cc1ccco1: addition of hydrogen chloride to the C=C bond | -13.0
- C=CCOC=Cc1ccco1 + [H][H] (hydrogen) ⇌ C=CCOCCc1ccco1: hydrogenation of the C=C bond | -22.9
- C=CCOC=Cc1ccco1 + BrBr (bromine) ⇌ BrCC(Br)COC=Cc1ccco1: addition of bromine to the C=C bond | -29.5
- C=CCOC=Cc1ccco1 + O[N+](=O)[O-] (nitric acid) ⇌ C=CCOC=Cc1occc1[N+](=O)[O-] + O (water): nitration of the aromatic ring with nitric acid | -29.9
- C=CCOC=Cc1ccco1 + ClCl (chlorine) ⇌ C=CCOC=Cc1ccc(Cl)o1 + Cl (hydrogen chloride): chlorination of the aromatic ring | -26.6
- C=CCOC=Cc1ccco1 + C=CC=C (1,3-butadiene) ⇌ C1=CCC(COC=Cc2ccco2)CC1: Diels-Alder reaction with 1,3-butadiene | -41.3
- C=CCOC=Cc1ccco1 + C (methane) ⇌ C=C (ethylene) + CCOC=Cc1ccco1: exchange of groups with methane | 3.2
- C=CCOC=Cc1ccco1 + O (water) ⇌ CC(O)COC=Cc1ccco1: addition of water to the C=C bond | -13.5
- CP(C)CCc1ccc([N+](=O)[O-])cc1 + 3 [H][H] (hydrogen) ⇌ CP(C)CCc1ccc(N)cc1 + 2 O (water): reduction of the nitro group with hydrogen | -108.6
- CP(C)CCc1ccc([N+](=O)[O-])cc1 + C (methane) ⇌ CCc1ccc([N+](=O)[O-])cc1 + CP(C)C: exchange of groups with methane | 2.0
- CP(C)CCc1ccc([N+](=O)[O-])cc1 + ClCl (chlorine) ⇌ CP(C)CC(Cl)c1ccc([N+](=O)[O-])cc1 + Cl (hydrogen chloride): chlorination of a saturated carbon | -29.6
- CP(C)CCc1ccc([N+](=O)[O-])cc1 + O[N+](=O)[O-] (nitric acid) ⇌ CP(C)CCc1ccc([N+](=O)[O-])cc1[N+](=O)[O-] + O (water): nitration of the aromatic ring with nitric acid | -25.8
- CP(C)CCc1ccc([N+](=O)[O-])cc1 + C (methane) ⇌ CCP(C)C + Cc1ccc([N+](=O)[O-])cc1: exchange of groups with methane | 3.3
- CP(C)CCc1ccc([N+](=O)[O-])cc1 + O[N+](=O)[O-] (nitric acid) ⇌ CP(C)CCc1ccc([N+](=O)[O-])c([N+](=O)[O-])c1 + O (water): nitration of the aromatic ring with nitric acid | -19.5
- CP(C)CCc1ccc([N+](=O)[O-])cc1 + ClCl (chlorine) ⇌ CP(C)CCc1ccc([N+](=O)[O-])cc1Cl + Cl (hydrogen chloride): chlorination of the aromatic ring | -28.8
- CP(C)CCc1ccc([N+](=O)[O-])cc1 + ClCl (chlorine) ⇌ CP(C)CCc1ccc([N+](=O)[O-])c(Cl)c1 + Cl (hydrogen chloride): chlorination of the aromatic ring | -22.4